Acidities (calculated, gas phase, 298.15 K, ±0.4 kcal/mol):

C#CCC=NCO

ion formed    atom  deprotonation enthalpy (kcal/mol)
C#CCC=NC[O-]  O     362.7
[C-]#CCC=NCO  C     373.2

CC(F)CS(C)(=O)=O

ion formed             atom  deprotonation enthalpy (kcal/mol)
CC(F)[CH-]S(C)(=O)=O   C     355.9
[CH2-]S(=O)(=O)CC(C)F  C     362.4

CC(C)C#[N+][O-]

ion formed          atom  deprotonation enthalpy (kcal/mol)
C[C-](C)C#[N+][O-]  C     368.5

CC(CO)CCBr

ion formed     atom  deprotonation enthalpy (kcal/mol)
CC(C[O-])CCBr  O     366.5

O=[N+]([O-])C1COC(S)C1

ion formed                 atom  deprotonation enthalpy (kcal/mol)
O=[N+]([O-])C1COC([S-])C1  S     337.8
O=[N+]([O-])[C-]1COC(S)C1  C     346.8

O=C(CO)C(O)CO

ion formed         atom  deprotonation enthalpy (kcal/mol)
O=C(CO)C(O)C[O-]   O     345.6
O=C([CH-]O)C(O)CO  C     347.0
O=C(CO)C([O-])CO   O     348.7
O=C(CO)[C-](O)CO   C     348.8
O=C(C[O-])C(O)CO   O     358.1